# Calculated enthalpies of isomers of C11H22ClNOSi (gas phase, 298.15 K, machine-learned potential, ±0.2 kcal/mol)

isomer,relative enthalpy (kcal/mol)
C[C@]12ONC[C@@H]1CC[C@H]([Si](C)(C)C)[C@@H]2Cl,9.6
C[C@]12ONC[C@H]1CC[C@H]([Si](C)(C)C)[C@H]2Cl,2.0
C[C@]12ONC[C@H]1CC[C@@H]([Si](C)(C)C)[C@H]2Cl,1.9
C[C@]12ONC[C@H]1CC[C@H]([Si](C)(C)C)[C@@H]2Cl,0.0